Computed positions (Å), a relaxed molecule. Atoms in the order of the SMILES, hydrogens last

atom,x (Å),y (Å),z (Å)
C1,-1.307,1.193,3.245
C2,-0.375,1.163,2.295
C3,-0.111,-0.022,1.418
C4,-0.433,0.269,-0.051
C5,0.479,1.284,-0.661
O6,1.613,1.492,-0.289
P7,-0.374,-1.329,-1.032
C8,-0.458,-0.714,-2.765
C9,1.416,-1.726,-0.946
H10,-1.931,0.332,3.447
H11,-1.466,2.074,3.849
H12,0.240,2.039,2.118
H13,-0.707,-0.872,1.754
H14,0.942,-0.300,1.490
H15,-1.463,0.620,-0.152
H16,0.076,1.829,-1.531
H17,-1.394,-0.179,-2.925
H18,0.376,-0.070,-3.042
H19,-0.457,-1.581,-3.425
H20,2.055,-0.872,-1.169
H21,1.612,-2.518,-1.669
H22,1.665,-2.110,0.041

Bonds of each atom but hydrogen, with their lengths:
C1: C2 1.331, H10 1.082, H11 1.080
C2: C1 1.331, C3 1.498, H12 1.085
C3: C2 1.498, C4 1.532, H13 1.091, H14 1.091
C4: C3 1.532, C5 1.495, P7 1.876, H15 1.093
C5: C4 1.495, O6 1.211, H16 1.103
O6: C5 1.211
P7: C4 1.876, C8 1.841, C9 1.836
C8: P7 1.841, H17 1.090, H18 1.090, H19 1.090
C9: P7 1.836, H20 1.090, H21 1.090, H22 1.088

Double bonds: C1=C2, C5=O6

SMILES: C=CC[C@@H](C=O)P(C)C